Computed positions (pm) and forces (nN, ±0.014), a distorted molecule. Atoms in the order of the SMILES, hydrogens last

NC(=O)/C=C\[C@H]1C[C@@H]1C1CCC1:

Energy above the relaxed shape: 1406 zJ

atom x y z Fx Fy Fz
N1 327.1 223.8 198.5 2.430 -5.649 -10.411
C2 220.3 155.2 128.8 3.279 3.449 9.153
O3 251.8 77.1 45.8 -0.412 -1.929 -4.349
C4 101.0 167.9 212.0 -2.023 -2.888 -0.781
C5 4.1 65.5 191.2 -1.558 13.254 8.871
C6 -19.6 -40.1 106.0 6.834 3.778 -4.111
C7 -119.2 -123.7 146.8 -3.023 -14.579 -0.688
C8 -158.1 -35.9 39.1 12.707 -14.088 -6.826
C9 -154.1 -78.1 -107.6 -5.735 8.411 0.247
C10 -93.8 40.8 -208.7 -13.061 -6.725 -7.698
C11 -59.1 -98.5 -319.0 7.005 5.043 12.324
C12 -82.3 -173.0 -177.7 15.890 8.477 0.932
H13 330.1 283.8 271.7 -0.324 3.266 3.345
H14 409.6 204.8 131.9 -1.861 1.622 3.600
H15 115.5 245.4 302.8 -2.007 -3.324 -3.736
H16 -90.0 110.2 263.0 3.200 -3.504 -2.757
H17 71.5 -69.8 47.1 -2.084 0.075 0.813
H18 -162.0 -130.2 247.4 0.315 0.345 -0.957
H19 -89.3 -236.0 92.0 -2.112 4.232 3.491
H20 -213.4 29.5 63.2 -11.475 14.622 4.267
H21 -257.6 -97.4 -136.4 -0.797 0.950 -0.011
H22 -10.8 76.9 -167.6 5.215 3.632 1.709
H23 -192.9 99.2 -273.0 5.646 -1.202 4.057
H24 46.5 -93.7 -351.4 -1.166 -0.276 0.087
H25 -120.9 -129.4 -388.7 -5.392 -1.327 -5.212
H26 -101.4 -258.8 -195.0 -6.419 -17.582 -2.354
H27 24.2 -199.9 -114.1 -3.075 1.917 -3.011

Bond to hydrogen, length, relaxed length, force on H away from its neighbour:
N1–H13 94.7 100.1 4.645
N1–H14 107.7 100.4 -3.937
C4–H15 120.3 108.3 -5.205
C5–H16 126.5 108.7 -5.182
C6–H17 112.5 107.7 -2.134
C7–H18 109.5 108.0 -1.023
C7–H19 128.5 108.1 -5.679
C8–H20 89.0 108.4 19.036
C9–H21 109.2 109.3 0.591
C10–H22 99.4 109.0 6.380
C10–H23 131.8 108.8 -6.758
C11–H24 110.6 108.7 -1.151
C11–H25 98.1 108.9 7.515
C12–H26 89.6 108.8 18.662
C12–H27 126.9 109.0 -4.495